Distorted molecules: computed forces (eV/Å, ±0.009) and positions (Å); atoms in the order of the SMILES, hydrogens last

**COC(=O)/C(=C\OC(C)=O)C1CC1**

Energy above the relaxed shape: 7.559 eV

{"atoms": ["C", "O", "C", "O", "C", "C", "O", "C", "C", "O", "C", "C", "C", "H", "H", "H", "H", "H", "H", "H", "H", "H", "H", "H", "H"],
 "forces": [[8.135, -7.653, -3.726], [-1.601, 0.592, 0.752], [18.427, 12.316, -15.794], [-19.573, -12.898, 13.482], [0.276, -1.523, 3.004], [-1.895, 0.978, -2.356], [-5.746, -0.304, -4.469], [11.009, 7.513, 2.448], [-10.909, -3.533, -6.889], [-1.932, -2.676, -0.692], [1.622, -0.831, -1.232], [-1.587, 0.557, -5.13], [0.621, 1.577, 2.923], [-4.728, 3.63, 4.657], [-0.173, 0.889, -1.067], [-0.829, 2.893, 0.778], [3.15, 0.738, 0.199], [1.119, -0.471, -0.741], [0.204, 2.303, 1.259], [4.628, -3.111, 8.758], [-0.093, 0.061, 2.341], [-0.95, -0.34, 1.295], [0.234, -0.152, 1.632], [0.131, 0.004, -0.618], [0.458, -0.558, -0.812]],
 "positions": [[-2.843, 0.121, -2.532], [-1.352, 0.306, -2.13], [-1.146, -0.079, -0.653], [-1.911, -0.585, -0.215], [0.293, 0.19, -0.427], [0.842, -0.395, 0.71], [0.179, -1.178, 1.588], [0.709, -1.758, 2.561], [0.082, -2.506, 3.457], [1.828, -1.198, 2.928], [1.059, 1.072, -1.32], [2.226, 1.875, -0.619], [0.849, 2.493, -1.213], [-3.383, 0.633, -1.959], [-2.835, 0.375, -3.551], [-2.897, -1.088, -2.593], [1.787, -0.321, 1.06], [-0.95, -2.066, 3.696], [-0.225, -3.546, 2.845], [0.32, -2.875, 4.251], [1.206, 0.761, -2.431], [3.095, 2.081, -1.308], [2.327, 1.872, 0.409], [0.908, 3.165, -2.036], [0.195, 2.889, -0.399]]}

Bond to hydrogen, length, relaxed length, force on H away from its neighbour:
C1–H14 0.939 1.086 7.539
C1–H15 1.050 1.084 1.249
C1–H16 1.212 1.087 -2.889
C6–H17 1.010 1.080 3.069
C9–H18 1.147 1.087 -1.342
C9–H19 1.245 1.088 -2.593
C9–H20 0.907 1.085 10.143
C11–H21 1.163 1.082 -2.264
C12–H22 1.128 1.078 -1.585
C12–H23 1.033 1.079 1.647
C13–H24 1.064 1.080 0.488
C13–H25 1.117 1.080 -1.058

**CC(C)c1cc(O)no1**

Energy above the relaxed shape: 0.512 eV

{"atoms": ["C", "C", "C", "C", "C", "C", "O", "N", "O", "H", "H", "H", "H", "H", "H", "H", "H", "H"],
 "forces": [[-2.001, -1.193, 2.191], [-0.339, 2.615, 1.075], [-1.497, 0.33, -1.324], [-0.11, -1.846, -0.653], [1.937, 0.762, -0.794], [-0.17, -3.186, -0.68], [-1.673, 3.144, 1.748], [0.029, 1.205, 0.039], [-0.613, -0.461, 0.644], [1.307, -0.447, -0.998], [-0.02, 0.466, 0.008], [0.173, 0.682, -0.969], [1.238, -0.45, -0.619], [0.08, -0.317, 0.136], [1.071, 0.198, 0.528], [-0.06, -0.459, 0.304], [-1.15, 0.122, 0.713], [1.799, -1.162, -1.35]],
 "positions": [[-1.214, -1.406, -1.065], [0.034, -1.16, -0.256], [0.064, -1.867, 1.107], [0.186, 0.373, -0.023], [1.096, 1.259, -0.44], [0.659, 2.51, 0.124], [1.301, 3.633, -0.061], [-0.443, 2.336, 0.804], [-0.756, 0.998, 0.679], [-2.135, -1.079, -0.451], [-1.324, -2.494, -1.231], [-1.248, -0.923, -2.001], [0.864, -1.417, -0.848], [-0.8, -1.498, 1.664], [0.938, -1.651, 1.655], [-0.024, -2.922, 0.911], [2.021, 1.098, -1.044], [0.7, 4.3, 0.448]]}

Bond to hydrogen, length, relaxed length, force on H away from its neighbour:
C1–H10 1.154 1.089 -1.700
C1–H11 1.106 1.090 -0.458
C1–H12 1.054 1.088 1.168
C2–H13 1.051 1.091 1.436
C3–H14 1.092 1.089 -0.101
C3–H15 1.054 1.089 1.203
C3–H16 1.077 1.089 0.399
C5–H17 1.116 1.074 -1.356
O7–H18 1.032 0.963 -2.464